## Bond dissociation enthalpy by substituent (computed, gas phase, 298.15 K, ±0.6 kcal/mol)

substituent	molecule	product	bond dissociation enthalpy (kcal/mol)
isopropyl	CC(C)c1ccc2cccc(S)c2c1	CC(C)c1c[c]c2cccc(S)c2c1 + [H]	112.8
hydroxymethyl	OCc1ccc2cccc(S)c2c1	OCc1c[c]c2cccc(S)c2c1 + [H]	113.0
methoxy	COc1ccc2cccc(S)c2c1	COc1c[c]c2cccc(S)c2c1 + [H]	113.2
fluoro	Fc1ccc2cccc(S)c2c1	Fc1c[c]c2cccc(S)c2c1 + [H]	113.5
acetamido	CC(=O)Nc1ccc2cccc(S)c2c1	CC(=O)Nc1c[c]c2cccc(S)c2c1 + [H]	113.3
aminomethyl	NCc1ccc2cccc(S)c2c1	NCc1c[c]c2cccc(S)c2c1 + [H]	112.8
mercapto	Sc1ccc2cccc(S)c2c1	Sc1c[c]c2cccc(S)c2c1 + [H]	113.2
methyl	Cc1ccc2cccc(S)c2c1	Cc1c[c]c2cccc(S)c2c1 + [H]	112.9
methylthio	CSc1ccc2cccc(S)c2c1	CSc1c[c]c2cccc(S)c2c1 + [H]	113.1
formyl	O=Cc1ccc2cccc(S)c2c1	O=Cc1c[c]c2cccc(S)c2c1 + [H]	113.2
hydroxy	Oc1ccc2cccc(S)c2c1	Oc1c[c]c2cccc(S)c2c1 + [H]	113.3
nitro	O=[N+]([O-])c1ccc2cccc(S)c2c1	O=[N+]([O-])c1c[c]c2cccc(S)c2c1 + [H]	113.8